Relaxed molecules: calculated positions (Å); atoms in the order of the SMILES, hydrogens last

CC(C)(C)[C@H](O)C(=O)COC(F)(F)F:

atom	x (Å)	y (Å)	z (Å)
C1	-0.388	-2.143	0.905
C2	-0.036	-1.282	-0.304
C3	0.397	-2.178	-1.464
C4	-1.257	-0.478	-0.744
C5	1.173	-0.360	0.024
O6	2.321	-1.123	0.313
C7	0.914	0.554	1.211
O8	1.351	0.267	2.304
C9	0.118	1.835	1.086
O10	0.114	2.267	-0.275
C11	-0.669	3.328	-0.525
F12	-1.955	3.085	-0.254
F13	-0.560	3.626	-1.804
F14	-0.321	4.398	0.194
H15	-0.749	-1.544	1.743
H16	-1.175	-2.847	0.635
H17	0.476	-2.716	1.241
H18	0.629	-1.581	-2.347
H19	1.280	-2.757	-1.200
H20	-0.410	-2.865	-1.720
H21	-2.037	-1.168	-1.072
H22	-1.680	0.120	0.062
H23	-1.022	0.184	-1.576
H24	1.380	0.253	-0.855
H25	2.423	-1.107	1.272
H26	0.583	2.582	1.725
H27	-0.901	1.650	1.431

CC[C@H]1C=CCC[C@@H]1[S@@](C)=O:

atom	x (Å)	y (Å)	z (Å)
C1	-1.788	-0.301	2.830
C2	-0.642	0.251	1.993
C3	-0.439	-0.508	0.675
C4	-1.659	-0.466	-0.204
C5	-1.738	0.219	-1.347
C6	-0.617	1.051	-1.896
C7	0.471	1.288	-0.852
C8	0.789	0.017	-0.072
S9	1.388	-1.323	-1.161
C10	2.976	-0.584	-1.558
O11	1.688	-2.472	-0.267
H12	-1.849	0.211	3.789
H13	-2.746	-0.178	2.327
H14	-1.644	-1.364	3.026
H15	0.286	0.189	2.566
H16	-0.820	1.308	1.783
H17	-0.241	-1.552	0.937
H18	-2.516	-1.044	0.118
H19	-2.648	0.167	-1.933
H20	-0.200	0.551	-2.776
H21	-1.005	2.008	-2.248
H22	0.121	2.033	-0.134
H23	1.365	1.704	-1.315
H24	1.606	0.176	0.639
H25	2.838	0.310	-2.163
H26	3.502	-0.359	-0.631
H27	3.525	-1.331	-2.127

C[S@](=O)CC[C@@H](Cl)C#N:

atom	x (Å)	y (Å)	z (Å)
C1	1.003	2.265	-1.181
S2	0.615	0.538	-1.467
O3	-0.837	0.468	-1.777
C4	0.805	0.008	0.250
C5	0.286	-1.416	0.428
C6	-1.239	-1.489	0.490
Cl7	-1.749	-3.189	0.694
C8	-1.758	-0.696	1.605
N9	-2.113	-0.033	2.483
H10	0.274	2.672	-0.483
H11	2.016	2.349	-0.793
H12	0.928	2.769	-2.140
H13	1.872	0.055	0.474
H14	0.275	0.713	0.892
H15	0.616	-2.052	-0.394
H16	0.686	-1.836	1.350
H17	-1.679	-1.123	-0.435

C=CCBC(=C)C:

atom	x (Å)	y (Å)	z (Å)
C1	0.478	-1.492	-2.927
C2	0.930	-0.496	-2.164
C3	0.840	-0.458	-0.672
B4	0.128	0.804	-0.078
C5	-0.550	0.814	1.314
C6	-1.107	1.967	1.728
C7	-0.603	-0.418	2.179
H8	0.550	-1.450	-4.003
H9	0.025	-2.372	-2.489
H10	1.374	0.371	-2.641
H11	0.443	-1.397	-0.280
H12	1.859	-0.373	-0.253
H13	0.146	1.830	-0.695
H14	-1.608	2.057	2.685
H15	-1.071	2.851	1.106
H16	0.400	-0.800	2.375
H17	-1.085	-0.219	3.135
H18	-1.149	-1.219	1.681

COC(=O)/C=C/[C@H](O)c1ccccc1:

atom	x (Å)	y (Å)	z (Å)
C1	-5.118	-0.226	-0.802
O2	-3.989	0.091	0.015
C3	-2.876	-0.600	-0.287
O4	-2.824	-1.419	-1.172
C5	-1.762	-0.217	0.605
C6	-0.580	-0.818	0.475
C7	0.622	-0.517	1.311
O8	0.259	0.429	2.303
C9	1.764	-0.017	0.452
C10	1.647	1.203	-0.217
C11	2.696	1.679	-0.991
C12	3.869	0.938	-1.111
C13	3.990	-0.279	-0.451
C14	2.938	-0.753	0.329
H15	-5.374	-1.278	-0.700
H16	-4.902	-0.015	-1.846
H17	-5.925	0.402	-0.442
H18	-1.942	0.539	1.353
H19	-0.456	-1.574	-0.290
H20	0.943	-1.454	1.783
H21	1.066	0.736	2.720
H22	0.732	1.772	-0.123
H23	2.600	2.625	-1.506
H24	4.686	1.308	-1.714
H25	4.899	-0.856	-0.539
H26	3.032	-1.698	0.847

COc1ccc(/C=C/[C@H](C)O)cc1:

atom	x (Å)	y (Å)	z (Å)
C1	-1.313	-2.374	4.439
O2	-1.850	-1.344	3.635
C3	-1.189	-1.054	2.484
C4	-0.043	-1.708	2.046
C5	0.550	-1.313	0.848
C6	0.031	-0.282	0.071
C7	0.710	0.089	-1.173
C8	0.369	1.065	-2.022
C9	1.150	1.382	-3.259
C10	1.661	2.808	-3.261
O11	0.331	1.252	-4.422
C12	-1.130	0.359	0.533
C13	-1.731	-0.019	1.716
H14	-1.960	-2.446	5.307
H15	-1.311	-3.328	3.908
H16	-0.298	-2.136	4.760
H17	0.398	-2.509	2.618
H18	1.444	-1.825	0.515
H19	1.594	-0.498	-1.407
H20	-0.504	1.687	-1.851
H21	1.999	0.692	-3.326
H22	0.827	3.501	-3.157
H23	2.172	3.020	-4.198
H24	2.352	2.962	-2.433
H25	-0.069	0.381	-4.402
H26	-1.567	1.165	-0.039
H27	-2.623	0.475	2.073